Isomers of C5H9BO2S2 (computed, isolated molecules, 298.15 K, ±0.8 kJ/mol)

isomer: relative enthalpy (kJ/mol)
- C=C[C@H](S/C=C/S)B(O)O: 4
- C=C[C@H](S/C=C\S)B(O)O: 0